Bonds broken and formed, computed (gas phase, 298.15 K, bond dissociation enthalpies in kJ/mol, machine-learned potential, ±2 kJ/mol)

CC(C)CCN(C)C + methane, C → ethane, CC + CNCCC(C)C; broken C-N in CC(C)CCN(C)C 327.1, C-H in methane, C 438.0; formed C-C in ethane, CC 376.5, N-H in CNCCC(C)C 392.0; ΔH 765.1 - 768.5 = -3.4 kJ/mol